## Bonds broken and formed, computed (isolated molecules, 298.15 K, bond dissociation enthalpies in kcal/mol, ±0.5 kcal/mol)

CC(=O)OC=C(C)c1ccc(Cl)cc1 + chlorine, ClCl -> hydrogen chloride, Cl + CC(=O)OC=C(CCl)c1ccc(Cl)cc1; broken H-C in CC(=O)OC=C(C)c1ccc(Cl)cc1 87.1, Cl-Cl in chlorine, ClCl 57.8; formed H-Cl in hydrogen chloride, Cl 103.0, C-Cl in CC(=O)OC=C(CCl)c1ccc(Cl)cc1 68.4; ΔH 144.9 - 171.4 = -26.5 kcal/mol

CC(Br)=CCN + hydrogen chloride, Cl -> CC(Br)=CCCl + ammonia, N; broken C-N in CC(Br)=CCN 69.6, Cl-H in hydrogen chloride, Cl 103.0; formed C-Cl in CC(Br)=CCCl 68.0, N-H in ammonia, N 107.2; ΔH 172.6 - 175.2 = -2.6 kcal/mol